**Effects of one substituent, computed (gas phase, 298.15 K, ±2 kJ/mol)**

**Bond dissociation enthalpy**

| substituent | molecule | product | bond dissociation enthalpy (kJ/mol) |
| --- | --- | --- | --- |
| formyl | O=CC(O)C(=O)OCc1ccccc1 | O=[C]C(O)C=O + [O]Cc1ccccc1 | 418.2 |
| acetyl | CC(=O)C(O)C(=O)OCc1ccccc1 | CC(=O)C(O)[C]=O + [O]Cc1ccccc1 | 419.5 |
| methoxycarbonyl | COC(=O)C(O)C(=O)OCc1ccccc1 | COC(=O)C(O)[C]=O + [O]Cc1ccccc1 | 420.8 |
| acetoxy | CC(=O)OC(O)C(=O)OCc1ccccc1 | CC(=O)OC(O)[C]=O + [O]Cc1ccccc1 | 421.5 |
| carbamoyl | NC(=O)C(O)C(=O)OCc1ccccc1 | NC(=O)C(O)[C]=O + [O]Cc1ccccc1 | 422.6 |
| mercapto | O=C(OCc1ccccc1)C(O)S | O=[C]C(O)S + [O]Cc1ccccc1 | 423.3 |
| methylthio | CSC(O)C(=O)OCc1ccccc1 | CSC(O)[C]=O + [O]Cc1ccccc1 | 423.3 |
| tert-butyl | CC(C)(C)C(O)C(=O)OCc1ccccc1 | CC(C)(C)C(O)[C]=O + [O]Cc1ccccc1 | 423.8 |
| hydroxy | O=C(OCc1ccccc1)C(O)O | O=[C]C(O)O + [O]Cc1ccccc1 | 423.9 |
| carboxy | O=C(O)C(O)C(=O)OCc1ccccc1 | O=[C]C(O)C(=O)O + [O]Cc1ccccc1 | 424.3 |
| methyl | CC(O)C(=O)OCc1ccccc1 | CC(O)[C]=O + [O]Cc1ccccc1 | 424.5 |
| H | O=C(CO)OCc1ccccc1 | O=[C]CO + [O]Cc1ccccc1 | 425.4 |
| aminomethyl | NCC(O)C(=O)OCc1ccccc1 | NCC(O)[C]=O + [O]Cc1ccccc1 | 425.4 |
| amino | NC(O)C(=O)OCc1ccccc1 | NC(O)[C]=O + [O]Cc1ccccc1 | 425.6 |
| acetamido | CC(=O)NC(O)C(=O)OCc1ccccc1 | CC(=O)NC(O)[C]=O + [O]Cc1ccccc1 | 425.7 |
| ethynyl | C#CC(O)C(=O)OCc1ccccc1 | C#CC(O)[C]=O + [O]Cc1ccccc1 | 426.0 |
| dimethylamino | CN(C)C(O)C(=O)OCc1ccccc1 | CN(C)C(O)[C]=O + [O]Cc1ccccc1 | 426.1 |
| cyclopropyl | O=C(OCc1ccccc1)C(O)C1CC1 | O=[C]C(O)C1CC1 + [O]Cc1ccccc1 | 427.1 |
| methoxy | COC(O)C(=O)OCc1ccccc1 | COC(O)[C]=O + [O]Cc1ccccc1 | 427.5 |
| fluoro | O=C(OCc1ccccc1)C(O)F | O=[C]C(O)F + [O]Cc1ccccc1 | 427.8 |
| ethyl | CCC(O)C(=O)OCc1ccccc1 | CCC(O)[C]=O + [O]Cc1ccccc1 | 428.5 |
| hydroxymethyl | O=C(OCc1ccccc1)C(O)CO | O=[C]C(O)CO + [O]Cc1ccccc1 | 429.3 |
| isopropyl | CC(C)C(O)C(=O)OCc1ccccc1 | CC(C)C(O)[C]=O + [O]Cc1ccccc1 | 429.5 |
| chloro | O=C(OCc1ccccc1)C(O)Cl | O=[C]C(O)Cl + [O]Cc1ccccc1 | 430.3 |
| bromo | O=C(OCc1ccccc1)C(O)Br | O=[C]C(O)Br + [O]Cc1ccccc1 | 430.3 |
| trifluoromethyl | O=C(OCc1ccccc1)C(O)C(F)(F)F | O=[C]C(O)C(F)(F)F + [O]Cc1ccccc1 | 430.5 |
| nitro | O=C(OCc1ccccc1)C(O)[N+](=O)[O-] | O=[C]C(O)[N+](=O)[O-] + [O]Cc1ccccc1 | 431.4 |
| phenyl | O=C(OCc1ccccc1)C(O)c1ccccc1 | O=[C]C(O)c1ccccc1 + [O]Cc1ccccc1 | 432.1 |
| methylsulfonyl | CS(=O)(=O)C(O)C(=O)OCc1ccccc1 | CS(=O)(=O)C(O)[C]=O + [O]Cc1ccccc1 | 433.4 |
| cyano | N#CC(O)C(=O)OCc1ccccc1 | N#CC(O)[C]=O + [O]Cc1ccccc1 | 433.7 |

**Loss of water**

| substituent | molecule | product | reaction enthalpy (kJ/mol) |
| --- | --- | --- | --- |
| silyl | CC(N)(O)[SiH3] | C=C(N)[SiH3] + O | 35.8 |
| dihydroxyboryl | CC(N)(O)B(O)O | C=C(N)B(O)O + O | 36.9 |
| trimethylsilyl | CC(N)(O)[Si](C)(C)C | C=C(N)[Si](C)(C)C + O | 38.8 |
| formyl | CC(N)(O)C=O | C=C(N)C=O + O | 38.9 |
| vinyl | C=CC(C)(N)O | C=CC(=C)N + O | 39.3 |
| propynyl | CC#CC(C)(N)O | C=C(N)C#CC + O | 40.4 |
| ethynyl | C#CC(C)(N)O | C#CC(=C)N + O | 40.5 |
| isopropenyl | C=C(C)C(C)(N)O | C=C(C)C(=C)N + O | 41.8 |
| cyano | CC(N)(O)C#N | C=C(N)C#N + O | 43.1 |
| 2-furyl | CC(N)(O)c1ccco1 | C=C(N)c1ccco1 + O | 44.9 |
| 4-(trifluoromethyl)phenyl | CC(N)(O)c1ccc(C(F)(F)F)cc1 | C=C(N)c1ccc(C(F)(F)F)cc1 + O | 45.4 |
| methoxycarbonyl | COC(=O)C(C)(N)O | C=C(N)C(=O)OC + O | 45.4 |
| 4-aminophenyl | CC(N)(O)c1ccc(N)cc1 | C=C(N)c1ccc(N)cc1 + O | 46.6 |
| 4-methoxyphenyl | COc1ccc(C(C)(N)O)cc1 | C=C(N)c1ccc(OC)cc1 + O | 46.7 |
| 2-thienyl | CC(N)(O)c1cccs1 | C=C(N)c1cccs1 + O | 46.8 |
| 4-nitrophenyl | CC(N)(O)c1ccc([N+](=O)[O-])cc1 | C=C(N)c1ccc([N+](=O)[O-])cc1 + O | 47.0 |
| 4-cyanophenyl | CC(N)(O)c1ccc(C#N)cc1 | C=C(N)c1ccc(C#N)cc1 + O | 47.2 |
| 4-chlorophenyl | CC(N)(O)c1ccc(Cl)cc1 | C=C(N)c1ccc(Cl)cc1 + O | 47.2 |
| 4-fluorophenyl | CC(N)(O)c1ccc(F)cc1 | C=C(N)c1ccc(F)cc1 + O | 47.3 |
| 4-pyridyl | CC(N)(O)c1ccncc1 | C=C(N)c1ccncc1 + O | 47.5 |
| acetyl | CC(=O)C(C)(N)O | C=C(N)C(C)=O + O | 47.6 |
| dimethylphosphino | CP(C)C(C)(N)O | C=C(N)P(C)C + O | 49.6 |
| mercapto | CC(N)(O)S | C=C(N)S + O | 52.7 |
| tert-butyl | CC(C)(C)C(C)(N)O | C=C(N)C(C)(C)C + O | 52.9 |
| H | CC(N)O | C=CN + O | 53.3 |
| dimethylamino | CN(C)C(C)(N)O | C=C(N)N(C)C + O | 54.2 |
| methyl | CC(C)(N)O | C=C(C)N + O | 54.3 |
| methylthio | CSC(C)(N)O | C=C(N)SC + O | 56.6 |
| carbamoyl | CC(N)(O)C(N)=O | C=C(N)C(N)=O + O | 63.0 |
| trifluoromethyl | CC(N)(O)C(F)(F)F | C=C(N)C(F)(F)F + O | 63.8 |
| methylsulfonyl | CC(N)(O)S(C)(=O)=O | C=C(N)S(C)(=O)=O + O | 65.7 |
| methoxy | COC(C)(N)O | C=C(N)OC + O | 66.7 |
| phenoxy | CC(N)(O)Oc1ccccc1 | C=C(N)Oc1ccccc1 + O | 71.6 |
| hydroxy | CC(N)(O)O | C=C(N)O + O | 73.5 |
| acetamido | CC(=O)NC(C)(N)O | C=C(N)NC(C)=O + O | 74.0 |
| bromo | CC(N)(O)Br | C=C(N)Br + O | 80.7 |
| nitro | CC(N)(O)[N+](=O)[O-] | C=C(N)[N+](=O)[O-] + O | 81.7 |
| trifluoromethoxy | CC(N)(O)OC(F)(F)F | C=C(N)OC(F)(F)F + O | 84.4 |
| acetoxy | CC(=O)OC(C)(N)O | C=C(N)OC(C)=O + O | 91.4 |
| fluoro | CC(N)(O)F | C=C(N)F + O | 96.4 |

**Proton affinity**

| substituent | molecule | product | proton affinity (kJ/mol) |
| --- | --- | --- | --- |
| nitro | O=[N+]([O-])c1nc2ccc(-c3ccccc3)cc2[nH]1 | O=[N+]([O-])c1[nH]c2cc(-c3ccccc3)ccc2[nH+]1 | 899.1 |
| cyano | N#Cc1nc2ccc(-c3ccccc3)cc2[nH]1 | N#Cc1[nH]c2cc(-c3ccccc3)ccc2[nH+]1 | 906.5 |
| fluoro | Fc1nc2ccc(-c3ccccc3)cc2[nH]1 | Fc1[nH]c2cc(-c3ccccc3)ccc2[nH+]1 | 919.1 |
| carbamoyl | NC(=O)c1nc2ccc(-c3ccccc3)cc2[nH]1 | NC(=O)c1[nH]c2cc(-c3ccccc3)ccc2[nH+]1 | 922.8 |
| formyl | O=Cc1nc2ccc(-c3ccccc3)cc2[nH]1 | O=Cc1[nH]c2cc(-c3ccccc3)ccc2[nH+]1 | 923.5 |
| carboxy | O=C(O)c1nc2ccc(-c3ccccc3)cc2[nH]1 | O=C(O)c1[nH]c2cc(-c3ccccc3)ccc2[nH+]1 | 934.4 |
| acetyl | CC(=O)c1nc2ccc(-c3ccccc3)cc2[nH]1 | CC(=O)c1[nH]c2cc(-c3ccccc3)ccc2[nH+]1 | 936.4 |
| hydroxy | Oc1nc2ccc(-c3ccccc3)cc2[nH]1 | Oc1[nH]c2cc(-c3ccccc3)ccc2[nH+]1 | 936.6 |
| chloro | Clc1nc2ccc(-c3ccccc3)cc2[nH]1 | Clc1[nH]c2cc(-c3ccccc3)ccc2[nH+]1 | 937.2 |
| bromo | Brc1nc2ccc(-c3ccccc3)cc2[nH]1 | Brc1[nH]c2cc(-c3ccccc3)ccc2[nH+]1 | 942.0 |
| methoxy | COc1nc2ccc(-c3ccccc3)cc2[nH]1 | COc1[nH]c2cc(-c3ccccc3)ccc2[nH+]1 | 954.9 |
| H | c1ccc(-c2ccc3nc[nH]c3c2)cc1 | c1ccc(-c2ccc3[nH+]c[nH]c3c2)cc1 | 959.7 |
| ethynyl | C#Cc1nc2ccc(-c3ccccc3)cc2[nH]1 | C#Cc1[nH]c2cc(-c3ccccc3)ccc2[nH+]1 | 960.7 |
| methylthio | CSc1nc2ccc(-c3ccccc3)cc2[nH]1 | CSc1[nH]c2cc(-c3ccccc3)ccc2[nH+]1 | 964.6 |
| vinyl | C=Cc1nc2ccc(-c3ccccc3)cc2[nH]1 | C=Cc1[nH]c2cc(-c3ccccc3)ccc2[nH+]1 | 971.7 |
| hydroxymethyl | OCc1nc2ccc(-c3ccccc3)cc2[nH]1 | OCc1[nH]c2cc(-c3ccccc3)ccc2[nH+]1 | 973.5 |
| methyl | Cc1nc2ccc(-c3ccccc3)cc2[nH]1 | Cc1[nH]c2cc(-c3ccccc3)ccc2[nH+]1 | 976.2 |
| cyclopropyl | c1ccc(-c2ccc3nc(C4CC4)[nH]c3c2)cc1 | c1ccc(-c2ccc3[nH+]c(C4CC4)[nH]c3c2)cc1 | 980.8 |
| ethyl | CCc1nc2ccc(-c3ccccc3)cc2[nH]1 | CCc1[nH]c2cc(-c3ccccc3)ccc2[nH+]1 | 983.4 |
| isopropyl | CC(C)c1nc2ccc(-c3ccccc3)cc2[nH]1 | CC(C)c1[nH]c2cc(-c3ccccc3)ccc2[nH+]1 | 985.1 |
| aminomethyl | NCc1nc2ccc(-c3ccccc3)cc2[nH]1 | NCc1[nH]c2cc(-c3ccccc3)ccc2[nH+]1 | 985.6 |
| dimethylamino | CN(C)c1nc2ccc(-c3ccccc3)cc2[nH]1 | CN(C)c1[nH]c2cc(-c3ccccc3)ccc2[nH+]1 | 998.4 |